Calculated positions (Å), relaxed positions (Å), forces (kJ/mol/Å, ±0.9) and work on the way back, half of force times distance (kJ/mol), distorted molecules. Atoms in the order of the SMILES, hydrogens last

O=C(CCc1ccccc1)CO[N+](=O)[O-]

atom  x (Å)   y (Å)   z (Å)   x0 (Å)  y0 (Å)  z0 (Å)  Fx (kJ/mol/Å)  Fy (kJ/mol/Å)  Fz (kJ/mol/Å)  work (kJ/mol)
O1    1.847   0.682   -2.271  1.822   0.673   -2.175  -39.9          7.1            461.7          22.6
C2    1.464   0.948   -1.066  1.433   1.030   -1.089  -69.3          204.7          -501.3         15.2
C3    2.155   0.649   0.279   2.135   0.642   0.193   -305.3         -231.1         -476.2         24.3
C4    1.705   -0.855  0.448   1.825   -0.815  0.571   122.9          792.6          1327.5         104.9
C5    0.367   -1.052  0.998   0.371   -1.015  0.903   237.8          -365.8         -976.2         40.1
C6    0.075   -0.580  2.093   -0.145  -0.543  2.112   -678.6         227.6          614.7          84.7
C7    -1.341  -0.586  2.352   -1.498  -0.664  2.402   -588.5         -187.3         163.2          57.6
C8    -2.454  -1.276  1.597   -2.357  -1.262  1.484   872.5          148.3          -287.8         59.6
C9    -1.785  -1.726  0.239   -1.853  -1.739  0.281   -894.3         -45.7          396.8          39.0
C10   -0.552  -1.686  0.027   -0.496  -1.617  -0.006  709.5          105.1          -50.3          24.3
C11   0.152   1.886   -1.131  0.188   1.885   -0.940  1054.6         -856.3         2710.7         278.3
O12   -0.284  2.277   -2.036  -0.301  2.355   -2.188  -905.8         1265.0         -2269.5        229.5
N13   -0.959  1.419   -2.916  -0.909  1.343   -2.963  170.1          380.8          -404.3         -0.7
O14   -1.141  1.733   -4.029  -1.161  1.707   -4.073  -98.7          415.8          -247.7         1.0
O15   -0.980  0.372   -2.594  -1.119  0.287   -2.426  -122.2         -1086.4        566.2          102.2
H16   3.119   0.720   -0.057  3.205   0.759   0.023   271.5          -7.2           8.0            11.9
H17   1.880   1.347   0.984   1.835   1.304   1.008   -63.1          100.7          173.0          1.3
H18   1.913   -1.392  -0.218  2.115   -1.460  -0.259  322.2          -716.6         -962.6         76.6
H19   2.460   -1.012  1.380   2.443   -1.085  1.428   -135.6         -76.8          -189.9         -0.6
H20   0.660   -0.108  2.787   0.519   -0.080  2.832   162.4          97.1           128.7          -7.2
H21   -1.879  -0.267  3.303   -1.881  -0.297  3.344   170.8          17.4           -71.8          -1.9
H22   -3.470  -1.362  1.799   -3.410  -1.356  1.708   -127.6         13.0           52.9           -6.2
H23   -2.442  -2.198  -0.455  -2.512  -2.201  -0.440  -39.1          -18.9          -52.7          1.0
H24   -0.125  -2.060  -0.936  -0.111  -1.979  -0.950  -28.7          44.7           97.7           0.9
H25   0.511   2.851   -0.327  0.429   2.799   -0.398  -70.1          -207.1         -198.0         15.3
H26   -0.612  1.438   -0.398  -0.571  1.333   -0.383  72.2           -20.3          -12.9          2.4

Sum of the work: 1176.3 kJ/mol. Energy above the relaxed shape: 1030.8 kJ/mol

O=[N+]([O-])[C@H]1CCC=C[C@H]1c1ccncc1

atom  x (Å)   y (Å)   z (Å)   x0 (Å)  y0 (Å)  z0 (Å)  Fx (kJ/mol/Å)  Fy (kJ/mol/Å)  Fz (kJ/mol/Å)  work (kJ/mol)
O1    0.364   -2.273  1.686   0.419   -2.242  1.589   135.6          36.5           -539.2         30.4
N2    0.763   -2.185  0.301   0.698   -2.172  0.406   -250.5         -2.5           729.9          46.4
O3    1.810   -2.633  -0.039  1.719   -2.616  -0.105  28.4           0.4            -113.5         2.5
C4    -0.214  -1.413  -0.570  -0.246  -1.458  -0.519  -1.6           335.7          599.7          7.8
C5    -1.658  -1.274  0.082   -1.599  -1.229  0.113   547.8          1059.4         -211.4         36.7
C6    -2.543  -0.532  -0.990  -2.544  -0.688  -0.957  -275.3         -483.0         261.0          42.1
C7    -1.859  0.397   -1.813  -1.899  0.375   -1.796  -348.6         325.7          -244.7         1.3
C8    -0.621  0.784   -1.802  -0.588  0.620   -1.802  347.3          -275.8         135.4          28.3
C9    0.504   -0.113  -0.954  0.415   -0.148  -0.984  -286.9         -38.9          -511.4         21.1
C10   1.037   0.633   0.089   0.976   0.670   0.162   -591.9         379.8          242.8          33.9
C11   2.195   0.364   0.511   2.287   0.475   0.591   712.9          152.3          479.6          60.4
C12   2.713   1.250   1.654   2.769   1.221   1.660   53.6           -575.4         -533.8         8.2
N13   2.153   2.087   2.322   2.050   2.137   2.313   -482.1         588.7          335.8          38.0
C14   0.859   2.454   2.019   0.796   2.321   1.893   323.2          -1006.2        -886.7         112.6
C15   0.185   1.605   0.868   0.220   1.625   0.838   410.8          215.6          261.1          5.4
H16   -0.243  -2.022  -1.280  -0.325  -2.122  -1.380  -47.5          -450.1         -654.4         57.2
H17   -1.364  -0.485  0.972   -1.499  -0.520  0.934   -106.8         -169.0         -180.9         13.6
H18   -1.921  -2.039  0.545   -1.981  -2.157  0.535   -273.1         -670.0         323.8          46.1
H19   -3.586  -0.250  -0.499  -3.444  -0.288  -0.487  225.8          16.7           -95.0          15.1
H20   -2.889  -1.447  -1.578  -2.881  -1.502  -1.606  20.2           118.8          -10.6          -3.0
H21   -2.606  1.015   -2.509  -2.544  0.967   -2.433  166.2          -127.5         129.8          13.1
H22   -0.216  1.458   -2.498  -0.190  1.419   -2.416  34.3           91.4           -55.2          -3.6
H23   1.376   -0.372  -1.644  1.255   -0.425  -1.624  -134.5         14.7           50.3           8.3
H24   2.904   -0.376  0.122   2.924   -0.253  0.107   -45.4          38.8           -2.6           2.0
H25   3.672   1.162   1.936   3.784   1.079   2.005   351.0          -110.1         49.0           25.9
H26   0.308   3.016   2.502   0.222   3.068   2.427   -450.7         546.4          472.8          15.9
H27   -0.780  1.920   0.555   -0.796  1.840   0.538   -62.2          -12.4          -31.5          1.3

Sum of the work: 667.2 kJ/mol. Energy above the relaxed shape: 677.6 kJ/mol

C=C(C#CC)CO/C=C\CCl

atom  x (Å)   y (Å)   z (Å)   x0 (Å)  y0 (Å)  z0 (Å)  Fx (kJ/mol/Å)  Fy (kJ/mol/Å)  Fz (kJ/mol/Å)  work (kJ/mol)
C1    1.405   -0.142  -0.522  1.387   -0.096  -0.663  -298.2         333.7          -920.3         75.2
C2    0.138   0.519   -0.742  0.156   0.407   -0.802  451.9          -324.2         -54.3          23.9
C3    -0.418  0.913   -1.976  -0.395  0.781   -2.068  -138.8         47.1           -519.2         19.2
C4    -0.916  1.109   -3.133  -0.929  1.127   -3.096  116.8          -36.8          430.0          6.9
C5    -1.561  1.549   -4.373  -1.543  1.542   -4.352  471.0          276.3          -58.1          2.7
C6    -0.790  0.648   0.309   -0.771  0.648   0.364   104.7          282.0          559.4          16.4
O7    -0.136  0.236   1.742   -0.233  0.221   1.601   -257.5         86.8           -448.4         43.4
C8    -0.386  -1.111  1.797   -0.324  -1.114  1.830   -270.8         384.2          -396.0         -15.5
C9    0.280   -1.655  2.653   0.388   -1.716  2.782   743.7          -782.0         1001.5         128.6
C10   1.451   -1.062  3.695   1.378   -0.995  3.618   -147.7         464.8          -907.2         55.9
Cl11  3.205   -1.420  3.039   3.063   -1.394  3.099   -200.2         27.3           83.3           17.1
H12   1.808   -0.380  0.323   1.776   -0.358  0.309   177.4          -138.3         493.4          -7.8
H13   2.141   -0.235  -1.534  2.017   -0.244  -1.527  -213.2         24.7           288.7          14.1
H14   -0.657  1.856   -5.130  -0.784  1.851   -5.068  -187.1         -67.4          160.5          17.0
H15   -2.066  0.856   -4.896  -2.112  0.725   -4.792  -182.0         -253.2         -129.9         14.0
H16   -2.119  2.463   -4.312  -2.220  2.378   -4.190  -39.1          27.1           50.1           3.9
H17   -0.974  1.729   0.480   -0.962  1.714   0.466   -17.3          -52.2          -6.3           0.3
H18   -1.703  0.151   0.355   -1.729  0.152   0.179   -136.7         -97.3          -64.8          7.4
H19   -1.052  -1.693  1.166   -1.026  -1.652  1.203   -25.7          72.8           -21.1          0.8
H20   0.235   -2.764  2.989   0.256   -2.778  2.923   -49.8          168.7          -134.4         2.7
H21   1.212   0.112   3.525   1.280   0.079   3.519   131.7          -250.9         85.8           8.4
H22   1.320   -1.332  4.613   1.325   -1.280  4.663   -33.0          -193.3         507.5          7.6

Sum of the work: 442.1 kJ/mol. Energy above the relaxed shape: 458.1 kJ/mol